Isomers, computed (isolated molecules, 298.15 K)

**C13H12ClF3O (±3 kJ/mol)**

| isomer | ΔH relative to the lowest isomer listed (kJ/mol) |
| --- | --- |
| C=C[C@H](OC/C=C\Cl)c1ccc(C(F)(F)F)cc1 | 29.7 |
| C=C[C@H](Cl)OC/C=C/c1ccc(C(F)(F)F)cc1 | 4.6 |
| C=CO[C@H](/C=C/c1ccc(C(F)(F)F)cc1)CCl | 2.5 |
| C=C(CCl)CO/C=C\c1ccc(C(F)(F)F)cc1 | 0.0 |

**C5H8N2OSSi (±1.9 kJ/mol)**

| isomer | ΔH relative to the lowest isomer listed (kJ/mol) |
| --- | --- |
| C[S@](=O)c1ccnc([SiH3])n1 | 222.3 |
| O=C(N[SiH3])Nc1cccs1 | 0.0 |

**C7H6F3NO (±0.9 kJ/mol)**

| isomer | ΔH relative to the lowest isomer listed (kJ/mol) |
| --- | --- |
| N#CC/C=C\C(=O)CC(F)(F)F | 6.2 |
| N#CC/C=C/C(=O)CC(F)(F)F | 0.0 |

**C14H11F3S (±3 kJ/mol)**

| isomer | ΔH relative to the lowest isomer listed (kJ/mol) |
| --- | --- |
| C#C/C=C\S[C@H](C=C)c1ccc(C(F)(F)F)cc1 | 290.6 |
| FC(F)(F)c1cc(S)cc(Cc2ccccc2)c1 | 0.0 |

**C3H6NOP (±0.7 kJ/mol)**

| isomer | ΔH relative to the lowest isomer listed (kJ/mol) |
| --- | --- |
| NC(=O)/C=C/P | 2.7 |
| NC(=O)/C=C\P | 0.0 |

**C11H22ClN9OS (±1.4 kJ/mol)**

| isomer | ΔH relative to the lowest isomer listed (kJ/mol) |
| --- | --- |
| C[C@H](n1nnnc1N(C)CCl)[C@]12CCN[C@]1(NN)N(CO)CS2 | 73.8 |
| C[C@H](n1nnnc1N(C)CCl)[C@@]12CCN[C@@]1(NN)N(CO)CS2 | 70.3 |
| C[C@H](n1nnnc1N(C)CCl)[C@]12CCN[C@@]1(NN)N(CO)CS2 | 7.5 |
| C[C@H](n1nnnc1N(C)CCl)[C@@]12CCN[C@]1(NN)N(CO)CS2 | 0.0 |

**C9H9NO2S (±1 kJ/mol)**

| isomer | ΔH relative to the lowest isomer listed (kJ/mol) |
| --- | --- |
| NC(=O)/C=C\C(=O)Cc1cccs1 | 9.1 |
| NC(=O)/C=C/C(=O)Cc1cccs1 | 0.0 |

**C8H13ClN2O2S (±1 kJ/mol)**

| isomer | ΔH relative to the lowest isomer listed (kJ/mol) |
| --- | --- |
| O/N=C/[C@H]1CC[C@@]2(Cl)CS[C@@H]2[C@@H]1NO | 48.1 |
| O/N=C/[C@H]1CC[C@@]2(Cl)CS[C@@H]2[C@H]1NO | 40.2 |
| O/N=C/[C@H]1CC[C@]2(Cl)CS[C@@H]2[C@H]1NO | 0.5 |
| O/N=C/[C@H]1CC[C@@]2(Cl)CS[C@H]2[C@H]1NO | 0.0 |